**Isomers (computed, gas phase, 298.15 K, from a machine-learned potential, ±0.3 kcal/mol)**

C12H15N3O3S2:

| isomer | ΔH relative to the lowest isomer listed (kcal/mol) |
| --- | --- |
| O=S(=O)(c1cc[nH]c1)[C@H]1CC[C@H](CSc2nnco2)C1 | 0.9 |
| O=S(=O)(c1cc[nH]c1)[C@H]1CC[C@@H](CSc2nnco2)C1 | 0.0 |

C16H31N3O3S:

| isomer | ΔH relative to the lowest isomer listed (kcal/mol) |
| --- | --- |
| NN[C@]1(S[C@@]2([C@H](O)[C@@H]3CCCCO3)CC[C@@H](CCO)CC2)CN1 | 2.9 |
| NN[C@]1(S[C@@]2([C@H](O)[C@@H]3CCCCO3)CC[C@H](CCO)CC2)CN1 | 0.0 |

C8H12Cl2N3O2P:

| isomer | ΔH relative to the lowest isomer listed (kcal/mol) |
| --- | --- |
| CC(C)[C@H](C(=O)O)[P@](CCl)c1nn[nH]c1Cl | 0.0 |
| CC(C)[C@H](C(=O)O)[P@@](CCl)c1nn[nH]c1Cl | 0.1 |

C11H16F2N3OP:

| isomer | ΔH relative to the lowest isomer listed (kcal/mol) |
| --- | --- |
| C=C[C@H]([P@](C)c1nccc(OC)n1)C(F)(F)CN | 1.7 |
| C=C[C@H]([P@@](C)c1nccc(OC)n1)C(F)(F)CN | 0.0 |